**Reaction enthalpies from bond strengths, computed (gas phase, 298.15 K, bond dissociation enthalpies in kcal/mol, machine-learned potential, ±0.6 kcal/mol)**

C=COC(C=CCCl)c1ccc(F)cc1 + ClCl (chlorine) → Cl (hydrogen chloride) + C=COC(C=CCCl)c1ccc(F)c(Cl)c1
Broken: H-C in C=COC(C=CCCl)c1ccc(F)cc1 115.1, Cl-Cl in ClCl (chlorine) 57.8
Formed: H-Cl in Cl (hydrogen chloride) 103.0, C-Cl in C=COC(C=CCCl)c1ccc(F)c(Cl)c1 96.4
ΔH = 172.9 - 199.4 = -26.5 kcal/mol

C=COC(C=CCN)c1ccc(N)cc1 + Br (hydrogen bromide) → C=COC(Br)C=CCN + Nc1ccccc1 (aniline)
Broken: C-C in C=COC(C=CCN)c1ccc(N)cc1 87.8, Br-H in Br (hydrogen bromide) 87.2
Formed: C-Br in C=COC(Br)C=CCN 55.6, C-H in Nc1ccccc1 (aniline) 113.6
ΔH = 175.0 - 169.2 = 5.8 kcal/mol

C=COC(C=CF)Oc1ccccc1 + Cl (hydrogen chloride) → Clc1ccccc1 (chlorobenzene) + C=COC(O)C=CF
Broken: C-O in C=COC(C=CF)Oc1ccccc1 101.6, Cl-H in Cl (hydrogen chloride) 103.0
Formed: C-Cl in Clc1ccccc1 (chlorobenzene) 96.9, O-H in C=COC(O)C=CF 107.7
ΔH = 204.6 - 204.6 = -0.0 kcal/mol